Reaction enthalpies from bond strengths, calculated (isolated molecules, 298.15 K, bond dissociation enthalpies in kJ/mol, ±2 kJ/mol)

COC(N)(CS)OC + ClCl → Cl + COC(N)(OC)C(S)Cl; broken H-C in COC(N)(CS)OC 392.6, Cl-Cl in ClCl 242.0; formed H-Cl in Cl 431.1, C-Cl in COC(N)(OC)C(S)Cl 313.5; ΔH 634.6 - 744.6 = -110.0 kJ/mol